Computed reaction energies (isolated molecules, 298.15 K, from a machine-learned potential, ±3 kJ/mol)

reaction                                                         type                                 heat of reaction (kJ/mol)
C=C(C)c1ccnc(C=O)n1 + water (O) ⇌ C=C(C)c1ccnc(C(O)O)n1          hydration of the carbonyl group      -40
C=C(C)c1ccnc(C=O)n1 + bromine (BrBr) ⇌ CC(Br)(CBr)c1ccnc(C=O)n1  addition of bromine to the C=C bond  -105